**Geometry of CC(C)/C=C\C[C@H]1CO1, C8H14O, computed (isolated molecules, Å, at the energy minimum)**

23
CC(C)/C=C\C[C@H]1CO1 C8H14O
H -2.959 -0.408 -0.015
H 0.973 -1.854 -1.741
O 0.892 -0.685 1.993
C -0.536 -0.518 -1.232
H 2.029 -2.171 1.017
H -1.714 -0.517 1.239
H -1.228 -1.046 -1.884
C 0.717 -0.976 -1.159
C 1.811 -0.410 -0.297
C -1.755 1.631 -1.477
H 2.774 -0.533 -0.797
C 1.876 -1.096 1.040
C 2.268 -0.379 2.250
H -1.018 2.011 -2.183
H 2.706 -0.916 3.081
H -2.549 1.146 -2.047
H -2.635 0.978 1.028
H -0.346 1.152 0.070
C -2.171 0.142 0.504
C -1.128 0.644 -0.494
H 1.667 0.656 -0.125
H 2.519 0.672 2.177
H -2.193 2.477 -0.947

Rotational constants (GHz): 2.697, 0.953, 0.817